Bond strengths (calculated, isolated molecules, 298.15 K, ±1.8 kJ/mol)

C#CCSCN:

{"bond": "C-H", "radicals_formed": "[C]#CCSCN + hydrogen atom ([H])", "bond_dissociation_enthalpy_kj_per_mol": 556.8}
{"bond": "C-C", "radicals_formed": "[C]#C + [CH2]SCN", "bond_dissociation_enthalpy_kj_per_mol": 485.4}
{"bond": "N-H", "radicals_formed": "C#CCSC[NH] + hydrogen atom ([H])", "bond_dissociation_enthalpy_kj_per_mol": 421.5}
{"bond": "C-H", "radicals_formed": "C#CCS[CH]N + hydrogen atom ([H])", "bond_dissociation_enthalpy_kj_per_mol": 374.1}
{"bond": "C-H", "radicals_formed": "C#C[CH]SCN + hydrogen atom ([H])", "bond_dissociation_enthalpy_kj_per_mol": 349.6}
{"bond": "C-N", "radicals_formed": "C#CCS[CH2] + amino radical ([NH2])", "bond_dissociation_enthalpy_kj_per_mol": 337.0}
{"bond": "C-S", "radicals_formed": "C#CC[S] + [CH2]N", "bond_dissociation_enthalpy_kj_per_mol": 291.1}
{"bond": "C-S", "radicals_formed": "C#C[CH2] + NC[S]", "bond_dissociation_enthalpy_kj_per_mol": 257.6}

C#CCSCOC:

{"bond": "C-H", "radicals_formed": "[C]#CCSCOC + hydrogen atom ([H])", "bond_dissociation_enthalpy_kj_per_mol": 557.6}
{"bond": "C-C", "radicals_formed": "[C]#C + [CH2]SCOC", "bond_dissociation_enthalpy_kj_per_mol": 490.9}
{"bond": "C-H", "radicals_formed": "C#CCSCO[CH2] + hydrogen atom ([H])", "bond_dissociation_enthalpy_kj_per_mol": 406.0}
{"bond": "C-H", "radicals_formed": "C#CCS[CH]OC + hydrogen atom ([H])", "bond_dissociation_enthalpy_kj_per_mol": 393.1}
{"bond": "C-H", "radicals_formed": "C#C[CH]SCOC + hydrogen atom ([H])", "bond_dissociation_enthalpy_kj_per_mol": 354.2}
{"bond": "C-O", "radicals_formed": "C#CCSC[O] + methyl radical ([CH3])", "bond_dissociation_enthalpy_kj_per_mol": 349.0}
{"bond": "C-O", "radicals_formed": "C#CCS[CH2] + methoxy radical (C[O])", "bond_dissociation_enthalpy_kj_per_mol": 336.5}
{"bond": "C-S", "radicals_formed": "C#CC[S] + [CH2]OC", "bond_dissociation_enthalpy_kj_per_mol": 307.8}
{"bond": "C-S", "radicals_formed": "C#C[CH2] + COC[S]", "bond_dissociation_enthalpy_kj_per_mol": 260.3}